A distorted molecule, computed positions (Å) and forces (eV/Å, ±0.009). Atoms in the order of the SMILES, hydrogens last

**O=C(O)C(Br)C(=O)O**

Energy above the relaxed shape: 0.505 eV

atom x y z Fx Fy Fz
O1 0.280 -0.249 1.696 5.613 -3.747 6.330
C2 -0.411 0.211 0.956 -7.075 4.711 -7.717
O3 -1.634 0.810 1.215 1.249 -0.715 0.468
C4 -0.202 0.330 -0.590 0.467 -0.361 0.815
Br5 0.775 1.993 -0.860 -0.006 -0.042 0.028
C6 0.635 -0.805 -1.181 -0.213 0.269 -0.306
O7 0.464 -1.146 -2.316 0.063 -0.084 0.047
O8 1.556 -1.347 -0.391 0.064 -0.043 0.246
H9 -1.724 0.757 2.176 -0.285 0.149 0.051
H10 -1.121 0.422 -1.156 -0.039 -0.016 0.242
H11 1.441 -1.013 0.517 0.164 -0.119 -0.205